Enthalpies of homolysis, calculated (gas phase, 298.15 K, ±0.4 kcal/mol)

C=CC(=O)OCP(C)C

bond,radicals formed,enthalpy of homolysis (kcal/mol)
C-C,[CH]=C + CP(C)CO[C]=O,104.5
C-O,C=C[C]=O + CP(C)C[O],92.3
C-O,C=CC([O])=O + [CH2]P(C)C,83.2
C-P,[CH2]OC(=O)C=C + C[P]C,71.0
C-P,C=CC(=O)OC[P]C + [CH3],75.9
C-H,[CH]=CC(=O)OCP(C)C + [H],112.4
C-H,C=[C]C(=O)OCP(C)C + [H],112.2
C-H,C=CC(=O)O[CH]P(C)C + [H],95.0
C-H,[CH2]P(C)COC(=O)C=C + [H],98.2

Nc1cc(O)n[nH]1

bond,radicals formed,enthalpy of homolysis (kcal/mol)
C-N,[NH2] + Oc1c[c][nH]n1,109.1
C-O,Nc1c[c]n[nH]1 + [OH],117.3
N-H,[NH]c1cc(O)n[nH]1 + [H],84.1
C-H,Nc1[c]c(O)n[nH]1 + [H],121.9
O-H,Nc1cc([O])n[nH]1 + [H],85.9
N-H,NC1=CC(O)=N[N]1 + [H],86.6

CCC(C)CCC(N)=O

bond,radicals formed,enthalpy of homolysis (kcal/mol)
C-C,[CH3] + [CH2]C(C)CCC(N)=O,88.7
C-C,[CH2]C + C[CH]CCC(N)=O,86.8
C-C,CC[CH]CCC(N)=O + [CH3],87.8
C-C,C[CH]CC + [CH2]CC(N)=O,87.2
C-C,[CH2]C(C)CC + [CH2]C(N)=O,85.9
C-C,[CH2]CC(C)CC + N[C]=O,87.3
C-N,CCC(C)CC[C]=O + [NH2],98.5
C-H,[CH2]CC(C)CCC(N)=O + [H],101.2
C-H,C[CH]C(C)CCC(N)=O + [H],97.8
C-H,CC[C](C)CCC(N)=O + [H],96.7
C-H,[CH2]C(CC)CCC(N)=O + [H],100.8
C-H,CCC(C)[CH]CC(N)=O + [H],98.1
C-H,CCC(C)C[CH]C(N)=O + [H],93.9
N-H,CCC(C)CCC([NH])=O + [H],111.9

COCNCCN

bond,radicals formed,enthalpy of homolysis (kcal/mol)
C-O,[CH3] + NCCNC[O],83.3
C-O,C[O] + [CH2]NCCN,82.5
C-N,[CH2]OC + [NH]CCN,84.4
C-N,COC[NH] + [CH2]CN,86.2
C-C,[CH2]NCOC + [CH2]N,77.9
C-N,[CH2]CNCOC + [NH2],87.1
C-H,[CH2]OCNCCN + [H],95.9
C-H,CO[CH]NCCN + [H],95.1
N-H,COC[N]CCN + [H],96.9
C-H,COCN[CH]CN + [H],91.8
C-H,COCNC[CH]N + [H],91.6
N-H,COCNCC[NH] + [H],99.7

CC(=O)OC(C)CO

bond,radicals formed,enthalpy of homolysis (kcal/mol)
C-C,[CH3] + CC(CO)O[C]=O,93.8
C-O,C[C]=O + CC([O])CO,100.0
C-O,CC([O])=O + C[CH]CO,91.1
C-C,CC(=O)O[CH]CO + [CH3],91.1
C-C,C[CH]OC(C)=O + [CH2]O,86.8
C-O,[CH2]C(C)OC(C)=O + [OH],95.8
C-H,[CH2]C(=O)OC(C)CO + [H],98.5
C-H,C[C](CO)OC(C)=O + [H],98.3
C-H,[CH2]C(CO)OC(C)=O + [H],103.2
C-H,CC(=O)OC(C)[CH]O + [H],91.7
O-H,CC(=O)OC(C)C[O] + [H],106.5

CC#CCN=C=N

bond,radicals formed,enthalpy of homolysis (kcal/mol)
C-C,[CH3] + [C]#CCN=C=N,126.4
C-C,[C]#CC + [CH2]N=C=N,115.5
C-N,[CH2]C#CC + [N]=C=N,61.4
C-H,[CH2]C#CCN=C=N + [H],91.5
C-H,CC#C[CH]N=C=N + [H],82.6
N-H,CC#CCN=C=[N] + [H],88.8